Bond dissociation enthalpies (calculated, gas phase, 298.15 K, from a machine-learned potential, ±1.8 kJ/mol)

NCN(C=O)CCCl

bond: radicals formed | bond dissociation enthalpy (kJ/mol)
N-H: [NH]CN(C=O)CCCl + [H] (hydrogen atom) | 427.6
C-H: NCN(C=O)C[CH]Cl + [H] (hydrogen atom) | 412.3
C-N: NC[N]CCCl + [CH]=O (formyl radical) | 402.0
C-H: NCN([C]=O)CCCl + [H] (hydrogen atom) | 396.3
C-H: N[CH]N(C=O)CCCl + [H] (hydrogen atom) | 393.3
C-N: NC[N]C=O + [CH2]CCl | 390.1
C-H: NCN([CH]CCl)C=O + [H] (hydrogen atom) | 385.6
C-N: [CH2]N + O=C[N]CCCl | 380.8
C-Cl: [CH2]CN(C=O)CN + [Cl] (chlorine atom) | 357.0
C-N: [NH2] (amino radical) + [CH2]N(C=O)CCCl | 344.8
C-C: [CH2]N(C=O)CN + [CH2]Cl | 341.5

C#CCC(C)CC

C-H: [C]#CCC(C)CC + [H] (hydrogen atom) | 556.6
C-C: [C]#C + [CH2]C(C)CC | 526.8
C-H: C#CCC([CH2])CC + [H] (hydrogen atom) | 426.6
C-H: C#CCC(C)C[CH2] + [H] (hydrogen atom) | 423.4
C-H: C#CCC(C)[CH]C + [H] (hydrogen atom) | 414.4
C-H: C#CC[C](C)CC + [H] (hydrogen atom) | 410.4
C-C: C#CCC([CH2])C + [CH3] (methyl radical) | 374.6
C-C: C#CC[CH]CC + [CH3] (methyl radical) | 374.5
C-H: C#C[CH]C(C)CC + [H] (hydrogen atom) | 373.2
C-C: C#CC[CH]C + [CH2]C (ethyl radical) | 369.5
C-C: C#C[CH2] + C[CH]CC | 324.1

N#Cc1ncn[nH]1

C-C: [C]#N + [c]1ncn[nH]1 | 558.5
C-H: N#Cc1n[c]n[nH]1 + [H] (hydrogen atom) | 501.8
N-H: N#CC1=NC=N[N]1 + [H] (hydrogen atom) | 455.6

Cc1cccnn1

C-H: Cc1c[c]cnn1 + [H] (hydrogen atom) | 464.8
C-H: Cc1[c]ccnn1 + [H] (hydrogen atom) | 462.5
C-H: Cc1cc[c]nn1 + [H] (hydrogen atom) | 455.0
C-C: [CH3] (methyl radical) + [c]1cccnn1 | 425.1
C-H: [CH2]c1cccnn1 + [H] (hydrogen atom) | 384.3